**Conformers (calculated, gas phase, atoms numbered as in the SMILES, hydrogens last, from a machine-learned potential, ±0.1 kcal/mol)**

C=CC[C@@H](CC(=O)O)N=O:

conformer  shape                                                                                        relative energy (kcal/mol)
1          C1-C2-C3-C4 -117°; C2-C3-C4-C5 69°; C3-C4-C5-C6 -170°; C4-C5-C6-O7 22°; C5-C6-O8-H19 -179°   0.00
2          C1-C2-C3-C4 116°; C2-C3-C4-C5 174°; C3-C4-C5-C6 -73°; C4-C5-C6-O7 -7°; C5-C6-O8-H19 179°     1.68
3          C1-C2-C3-C4 119°; C2-C3-C4-C5 -58°; C3-C4-C5-C6 -177°; C4-C5-C6-O7 -152°; C5-C6-O8-H19 178°  1.70
4          C1-C2-C3-C4 125°; C2-C3-C4-C5 173°; C3-C4-C5-C6 -173°; C4-C5-C6-O7 25°; C5-C6-O8-H19 -178°   1.80
5          C1-C2-C3-C4 125°; C2-C3-C4-C5 170°; C3-C4-C5-C6 -74°; C4-C5-C6-O7 -10°; C5-C6-O8-H19 178°    2.15

C=CC[C@@H](CC(C)C)N=O:

conformer  shape                                                                                      relative energy (kcal/mol)
1          C1-C2-C3-C4 -119°; C2-C3-C4-C5 69°; C3-C4-C5-C6 180°; C4-C5-C6-C7 60°; C3-C4-N9-O10 116°   0.00
2          C1-C2-C3-C4 118°; C2-C3-C4-C5 175°; C3-C4-C5-C6 178°; C4-C5-C6-C7 61°; C3-C4-N9-O10 117°   0.10
3          C1-C2-C3-C4 -117°; C2-C3-C4-C5 177°; C3-C4-C5-C6 178°; C4-C5-C6-C7 59°; C3-C4-N9-O10 121°  0.13
4          C1-C2-C3-C4 124°; C2-C3-C4-C5 -51°; C3-C4-C5-C6 -59°; C4-C5-C6-C7 178°; C3-C4-N9-O10 137°  0.57
5          C1-C2-C3-C4 119°; C2-C3-C4-C5 -54°; C3-C4-C5-C6 -176°; C4-C5-C6-C7 62°; C3-C4-N9-O10 121°  0.80

C=CC[C@@H](CC1CC1)N=O:

conformer  shape                                                                                       relative energy (kcal/mol)
1          C1-C2-C3-C4 -117°; C2-C3-C4-C5 70°; C3-C4-C5-C6 -174°; C4-C5-C6-C7 83°; C3-C4-N9-O10 116°   0.00
2          C1-C2-C3-C4 117°; C2-C3-C4-C5 174°; C3-C4-C5-C6 -177°; C4-C5-C6-C7 -86°; C3-C4-N9-O10 116°  0.20
3          C1-C2-C3-C4 119°; C2-C3-C4-C5 176°; C3-C4-C5-C6 -176°; C4-C5-C6-C7 82°; C3-C4-N9-O10 119°   0.28
4          C1-C2-C3-C4 112°; C2-C3-C4-C5 64°; C3-C4-C5-C6 180°; C4-C5-C6-C7 82°; C3-C4-N9-O10 112°     0.59
5          C1-C2-C3-C4 -3°; C2-C3-C4-C5 173°; C3-C4-C5-C6 -175°; C4-C5-C6-C7 82°; C3-C4-N9-O10 131°    0.70

C=CC[C@@H](CC=O)N=O:

conformer  shape                                                                                      relative energy (kcal/mol)
1          C1-C2-C3-C4 118°; C2-C3-C4-C5 -48°; C3-C4-C5-C6 -66°; C4-C5-C6-O7 -5°; C3-C4-N8-O9 125°    0.00
2          C1-C2-C3-C4 124°; C2-C3-C4-C5 170°; C3-C4-C5-C6 -75°; C4-C5-C6-O7 -5°; C3-C4-N8-O9 -121°   0.61
3          C1-C2-C3-C4 -120°; C2-C3-C4-C5 174°; C3-C4-C5-C6 -73°; C4-C5-C6-O7 109°; C3-C4-N8-O9 125°  1.19
4          C1-C2-C3-C4 -109°; C2-C3-C4-C5 68°; C3-C4-C5-C6 57°; C4-C5-C6-O7 -112°; C3-C4-N8-O9 101°   1.33
5          C1-C2-C3-C4 109°; C2-C3-C4-C5 56°; C3-C4-C5-C6 50°; C4-C5-C6-O7 -108°; C3-C4-N8-O9 104°    1.39

C=CC[C@@H](CCC(C)=O)N=O:

conformer  shape                                                                                       relative energy (kcal/mol)
1          C1-C2-C3-C4 118°; C2-C3-C4-C5 -53°; C3-C4-C5-C6 -168°; C4-C5-C6-C7 69°; C5-C6-C7-C8 -168°   0.00
2          C1-C2-C3-C4 117°; C2-C3-C4-C5 175°; C3-C4-C5-C6 -179°; C4-C5-C6-C7 176°; C5-C6-C7-C8 178°   0.34
3          C1-C2-C3-C4 -110°; C2-C3-C4-C5 -55°; C3-C4-C5-C6 -164°; C4-C5-C6-C7 69°; C5-C6-C7-C8 -177°  0.60
4          C1-C2-C3-C4 111°; C2-C3-C4-C5 70°; C3-C4-C5-C6 59°; C4-C5-C6-C7 -88°; C5-C6-C7-C8 159°      0.88
5          C1-C2-C3-C4 118°; C2-C3-C4-C5 -55°; C3-C4-C5-C6 -175°; C4-C5-C6-C7 175°; C5-C6-C7-C8 176°   1.05

C=CC[C@@H](CCCO)N=O:

conformer  shape                                                                                        relative energy (kcal/mol)
1          C1-C2-C3-C4 117°; C2-C3-C4-C5 174°; C3-C4-C5-C6 178°; C4-C5-C6-C7 56°; C5-C6-C7-O8 54°       0.00
2          C1-C2-C3-C4 117°; C2-C3-C4-C5 174°; C3-C4-C5-C6 -179°; C4-C5-C6-C7 175°; C5-C6-C7-O8 61°     0.57
3          C1-C2-C3-C4 118°; C2-C3-C4-C5 -54°; C3-C4-C5-C6 -172°; C4-C5-C6-C7 178°; C5-C6-C7-O8 -62°    0.67
4          C1-C2-C3-C4 118°; C2-C3-C4-C5 175°; C3-C4-C5-C6 -176°; C4-C5-C6-C7 -180°; C5-C6-C7-O8 -179°  0.98
5          C1-C2-C3-C4 125°; C2-C3-C4-C5 -50°; C3-C4-C5-C6 -58°; C4-C5-C6-C7 -64°; C5-C6-C7-O8 74°      1.03